Distorted molecules, computed positions (nm), displacements from the relaxed shape (nm), forces (kJ/mol/nm, ±9) and work on the way back, half of force times distance (kJ/mol). Atoms in the order of the SMILES, hydrogens last

# COC(=O)[C@@H](CF)CC=O

atom x y z dx dy dz Fx Fy Fz work
C1 0.0416 -0.2713 -0.1656 0.0014 -0.0029 0.0058 828 160 -442 0.9
O2 0.0225 -0.1796 -0.0580 0.0009 0.0058 -0.0019 271 -2952 1759 10.1
C3 -0.0115 -0.0578 -0.0804 -0.0035 -0.0001 0.0035 1245 1645 -889 3.8
O4 -0.0166 -0.0122 -0.1906 0.0039 0.0028 0.0051 -777 549 -1674 5.0
C5 -0.0171 0.0287 0.0414 0.0089 0.0054 -0.0015 -4746 -2723 167 28.6
C6 0.0940 0.0050 0.1279 0.0009 -0.0016 -0.0075 1679 -101 2531 8.7
F7 0.2093 0.0534 0.0664 0.0016 0.0015 -0.0044 162 141 84 -0.1
C8 -0.0500 0.1670 0.0088 0.0025 -0.0021 -0.0010 2830 2514 1374 -0.2
C9 -0.1094 0.2482 0.1200 0.0031 0.0023 -0.0039 -401 -2500 2237 7.9
O10 -0.1431 0.1972 0.2286 0.0006 -0.0002 -0.0016 589 1359 -1924 -1.6
H11 0.0685 -0.3734 -0.1298 0.0081 -0.0058 0.0029 -337 1161 97 4.6
H12 0.1174 -0.2318 -0.2329 -0.0066 0.0004 -0.0026 422 -87 232 1.7
H13 -0.0441 -0.2713 -0.2277 0.0053 -0.0030 0.0051 -1127 -331 -310 3.3
H14 -0.1156 -0.0146 0.0955 -0.0035 0.0037 -0.0003 2037 782 -598 2.0
H15 0.0745 0.0621 0.2217 -0.0051 -0.0039 -0.0038 592 -464 -484 -0.3
H16 0.1134 -0.1016 0.1497 0.0047 -0.0038 -0.0114 -333 616 -58 1.6
H17 0.0409 0.2251 -0.0278 0.0018 0.0056 -0.0059 -969 -686 253 3.5
H18 -0.1194 0.1743 -0.0652 0.0012 -0.0035 0.0100 -1786 28 -2409 13.2
H19 -0.1269 0.3513 0.0968 0.0020 -0.0020 -0.0080 -181 891 52 1.3

Sum of the work: 94.0 kJ/mol. Energy above the relaxed shape: 94.2 kJ/mol

# CC(=O)C[C@@H]1CC[C@H](C(C)=O)C1=O

atom x y z dx dy dz Fx Fy Fz work
C1 0.1927 -0.0522 0.2861 0.0006 0.0005 -0.0017 192 569 1543 1.1
C2 0.1033 -0.0310 0.1721 0.0013 -0.0039 0.0019 -873 1542 -2649 6.1
O3 0.1442 0.0127 0.0630 -0.0004 -0.0012 -0.0013 -358 -788 1639 0.5
C4 -0.0476 -0.0553 0.1886 -0.0021 -0.0012 -0.0019 671 934 1033 2.2
C5 -0.1266 -0.0490 0.0585 -0.0024 0.0024 -0.0025 345 -1578 1150 3.7
C6 -0.0919 -0.1575 -0.0458 0.0002 0.0007 -0.0021 -1620 -1158 529 1.1
C7 -0.1380 -0.0935 -0.1774 -0.0012 0.0008 -0.0016 413 -50 420 0.6
C8 -0.0953 0.0508 -0.1634 -0.0013 -0.0007 -0.0007 748 155 312 0.6
C9 0.0506 0.0726 -0.2151 0.0006 -0.0024 -0.0044 -2304 3300 2221 9.5
C10 0.1038 0.2141 -0.1917 -0.0020 0.0013 -0.0012 539 -1243 537 1.7
O11 0.1104 -0.0122 -0.2676 -0.0015 0.0013 -0.0027 1845 -2593 -1645 0.8
C12 -0.1082 0.0797 -0.0117 -0.0005 -0.0010 0.0016 74 942 -1116 1.4
O13 -0.1111 0.1897 0.0386 -0.0002 -0.0002 0.0006 26 -163 18 0.0
H14 0.1534 -0.0067 0.3819 0.0026 0.0012 0.0037 256 -342 -1078 1.9
H15 0.1934 -0.1584 0.3043 -0.0049 0.0018 -0.0006 332 -489 162 1.3
H16 0.2927 -0.0129 0.2658 0.0014 0.0006 -0.0023 -275 -260 14 0.3
H17 -0.0835 0.0256 0.2588 -0.0014 0.0018 0.0008 340 -620 -667 1.1
H18 -0.0580 -0.1469 0.2461 -0.0001 0.0021 0.0029 -348 -287 -176 0.5
H19 -0.2319 -0.0560 0.0903 -0.0010 0.0010 0.0049 99 10 -424 1.1
H20 0.0142 -0.1760 -0.0491 -0.0011 0.0003 -0.0018 344 -33 66 0.3
H21 -0.1465 -0.2572 -0.0232 -0.0041 -0.0046 0.0003 900 1545 -376 5.5
H22 -0.2445 -0.0956 -0.1815 0.0009 0.0044 0.0038 -845 -228 -191 1.2
H23 -0.0954 -0.1421 -0.2637 -0.0040 -0.0004 -0.0014 50 -46 -250 -0.1
H24 -0.1570 0.1235 -0.2143 -0.0003 0.0011 0.0026 -180 145 -241 0.2
H25 0.0352 0.2877 -0.2254 -0.0011 -0.0004 0.0020 -611 588 -303 0.1
H26 0.1195 0.2289 -0.0835 0.0006 -0.0016 0.0004 -49 -94 -473 0.0
H27 0.1974 0.2198 -0.2450 -0.0040 -0.0009 -0.0035 286 246 -50 0.6

Sum of the work: 43.4 kJ/mol. Energy above the relaxed shape: 43.7 kJ/mol